**Conformers, calculated (isolated molecules, atoms numbered as in the SMILES, hydrogens last, ±0.004 eV)**

CCO[C@@]12CCCC[C@@H](O)[C@@H]1[C@H]2OC(F)(F)F

conformer: shape | relative energy (eV)
1: C1-C2-O3-C4 165°; C2-O3-C4-C5 70°; C8-C9-O10-H32 72°; C11-C12-O13-C14 -80°; C12-O13-C14-F15 66° | 0.000
2: C1-C2-O3-C4 160°; C2-O3-C4-C5 70°; C8-C9-O10-H32 -57°; C11-C12-O13-C14 -82°; C12-O13-C14-F15 -176° | 0.004
3: C1-C2-O3-C4 58°; C2-O3-C4-C5 54°; C8-C9-O10-H32 167°; C11-C12-O13-C14 -85°; C12-O13-C14-F15 -179° | 0.022
4: C1-C2-O3-C4 156°; C2-O3-C4-C5 66°; C8-C9-O10-H32 -59°; C11-C12-O13-C14 -170°; C12-O13-C14-F15 -55° | 0.048

C=C(CO/C=C\CC(=O)O)[S@@](C)=O

1: C1-C2-C3-O4 100°; C2-C3-O4-C5 -170°; C3-O4-C5-C6 -124°; C5-C6-C7-C8 21°; C6-C7-C8-O9 68°; hydrogen bond O10-H···O13 1.71 Å | 0.000
2: C1-C2-C3-O4 116°; C2-C3-O4-C5 -69°; C3-O4-C5-C6 172°; C5-C6-C7-C8 140°; C6-C7-C8-O9 8° | 0.062
3: C1-C2-C3-O4 -142°; C2-C3-O4-C5 72°; C3-O4-C5-C6 -150°; C5-C6-C7-C8 -138°; C6-C7-C8-O9 -8° | 0.094

CN(C)[C@@](C)(NO)Oc1ncn[nH]1

1: C1-N2-C4-C5 -73°; N2-C4-N6-O7 168°; C4-N6-O7-H24 -78°; N2-C4-O8-C9 -69°; C4-O8-C9-N10 -61°; hydrogen bond O7-H···N10 2.03 Å | 0.000
2: C1-N2-C4-C5 42°; N2-C4-N6-O7 -76°; C4-N6-O7-H24 100°; N2-C4-O8-C9 -179°; C4-O8-C9-N10 17°; hydrogen bond N6-H···N10 2.13 Å | 0.043
3: C1-N2-C4-C5 -178°; N2-C4-N6-O7 -158°; C4-N6-O7-H24 -63°; N2-C4-O8-C9 -172°; C4-O8-C9-N10 13°; hydrogen bond O7-H···N10 1.80 Å | 0.065
4: C1-N2-C4-C5 -58°; N2-C4-N6-O7 170°; C4-N6-O7-H24 126°; N2-C4-O8-C9 141°; C4-O8-C9-N10 -100°; hydrogen bond N13-H···O7 2.30 Å | 0.121
5: C1-N2-C4-C5 63°; N2-C4-N6-O7 173°; C4-N6-O7-H24 125°; N2-C4-O8-C9 -64°; C4-O8-C9-N10 -149°; hydrogen bond N13-H···N2 2.20 Å | 0.124